## Interaction energies (calculated, gas phase, molecules kept rigid in the shapes that they have in contact, zero with the same shapes far apart, machine-learned potential, ±0.1 kcal/mol)

### NC[C@@H]1CS1 and acetonitrile (CC#N), N···C

| distance (Å) | interaction energy (kcal/mol) |
| --- | --- |
| 2.77 | -3.5 |
| 2.97 | -5.6 |
| 3.17 | -6.1 |
| 3.37 | -5.8 |
| 3.57 | -5.2 |
| 3.87 | -4.1 |
| 4.17 | -3.2 |
| 4.67 | -2.1 |
| 5.17 | -1.4 |
| 6.17 | -0.6 |
| 7.17 | -0.3 |
| 9.17 | -0.1 |

### COC(=O)C=S and ethane (CC), C···C

| distance (Å) | interaction energy (kcal/mol) |
| --- | --- |
| 3.02 | -0.8 |
| 3.22 | -2.2 |
| 3.42 | -2.6 |
| 3.62 | -2.4 |
| 3.82 | -2.1 |
| 4.12 | -1.5 |
| 4.42 | -1.1 |
| 4.92 | -0.6 |
| 5.42 | -0.3 |
| 6.42 | -0.1 |
| 7.42 | -0.1 |
| 9.42 | 0.0 |

### O=CC[C@@H](O)F and trimethylamine (CN(C)C), C···N

| distance (Å) | interaction energy (kcal/mol) |
| --- | --- |
| 2.37 | -3.0 |
| 2.57 | -5.8 |
| 2.77 | -6.4 |
| 2.97 | -6.1 |
| 3.17 | -5.3 |
| 3.47 | -4.1 |
| 3.77 | -3.0 |
| 4.27 | -1.7 |
| 4.77 | -0.9 |
| 5.77 | -0.3 |
| 6.77 | -0.1 |
| 8.77 | 0.0 |

### ethylene (C=C) and acetamide (CC(N)=O), C···N

| distance (Å) | interaction energy (kcal/mol) |
| --- | --- |
| 3.08 | -1.9 |
| 3.28 | -3.4 |
| 3.48 | -3.8 |
| 3.68 | -3.6 |
| 3.88 | -3.1 |
| 4.18 | -2.4 |
| 4.48 | -1.8 |
| 4.98 | -1.1 |
| 5.48 | -0.7 |
| 6.48 | -0.3 |
| 7.48 | -0.1 |
| 9.48 | 0.0 |

### C=CCC[P@@H]S and methane (C), S···C

| distance (Å) | interaction energy (kcal/mol) |
| --- | --- |
| 3.67 | -1.1 |
| 3.87 | -1.7 |
| 4.07 | -1.8 |
| 4.27 | -1.7 |
| 4.47 | -1.6 |
| 4.77 | -1.3 |
| 5.07 | -1.0 |
| 5.57 | -0.6 |
| 6.07 | -0.4 |
| 7.07 | -0.2 |
| 8.07 | -0.1 |
| 10.07 | 0.0 |

### CO[SiH2][SiH3] and fluoroform (FC(F)F), Si···F

| distance (Å) | interaction energy (kcal/mol) |
| --- | --- |
| 3.03 | -1.6 |
| 3.23 | -3.6 |
| 3.43 | -4.0 |
| 3.63 | -3.8 |
| 3.83 | -3.3 |
| 4.13 | -2.5 |
| 4.43 | -1.9 |
| 4.93 | -1.2 |
| 5.43 | -0.7 |
| 6.43 | -0.3 |
| 7.43 | -0.2 |
| 9.43 | -0.1 |